# Conformers (calculated, gas phase, atoms numbered as in the SMILES, hydrogens last, ±0.1 kcal/mol)

## CC(C)(/C=C\c1cnnc(CN)n1)COCc1cccnc1

| conformer | shape | energy above the lowest (kcal/mol) |
| --- | --- | --- |
| 1 | C1-C2-C4-C5 -51°; C4-C5-C6-C7 163°; N9-C10-C11-N12 23°; C10-C11-N12-H34 -161°; C1-C2-C14-O15 -62° | 0.00 |
| 2 | C1-C2-C4-C5 72°; C4-C5-C6-C7 164°; N9-C10-C11-N12 -71°; C10-C11-N12-H34 -176°; C1-C2-C14-O15 -179° | 0.22 |
| 3 | C1-C2-C4-C5 139°; C4-C5-C6-C7 72°; N9-C10-C11-N12 -138°; C10-C11-N12-H34 -174°; C1-C2-C14-O15 180° | 0.91 |
| 4 | C1-C2-C4-C5 175°; C4-C5-C6-C7 -169°; N9-C10-C11-N12 -2°; C10-C11-N12-H34 -57°; C1-C2-C14-O15 -60° | 1.04 |
| 5 | C1-C2-C4-C5 170°; C4-C5-C6-C7 -159°; N9-C10-C11-N12 135°; C10-C11-N12-H34 -67°; C1-C2-C14-O15 -65° | 1.40 |

## CC(C)(/C=N/O)c1c(SC#N)noc1S

| conformer | shape | energy above the lowest (kcal/mol) |
| --- | --- | --- |
| 1 | C1-C2-C4-N5 -127°; C4-N5-O6-H23 -166°; C1-C2-C7-C8 62°; C7-C8-S9-C10 97°; O13-C14-S15-H24 -2° | 0.00 |
| 2 | C1-C2-C4-N5 -119°; C4-N5-O6-H23 -179°; C1-C2-C7-C8 172°; C7-C8-S9-C10 136°; O13-C14-S15-H24 3° | 0.26 |
| 3 | C1-C2-C4-N5 -2°; C4-N5-O6-H23 180°; C1-C2-C7-C8 69°; C7-C8-S9-C10 -172°; O13-C14-S15-H24 1° | 0.83 |
| 4 | C1-C2-C4-N5 -119°; C4-N5-O6-H23 -178°; C1-C2-C7-C8 17°; C7-C8-S9-C10 68°; O13-C14-S15-H24 -176° | 1.09 |
| 5 | C1-C2-C4-N5 8°; C4-N5-O6-H23 177°; C1-C2-C7-C8 67°; C7-C8-S9-C10 84°; O13-C14-S15-H24 1° | 1.45 |

## CC(C)(/C=N\O)c1ncc2ncncc2n1

| conformer | shape | energy above the lowest (kcal/mol) |
| --- | --- | --- |
| 1 | C1-C2-C4-N5 -167°; C4-N5-O6-H24 178°; C1-C2-C7-N8 69° | 0.00 |
| 2 | C1-C2-C4-N5 71°; C4-N5-O6-H24 179°; C1-C2-C7-N8 14° | 0.76 |
| 3 | C1-C2-C4-N5 61°; C4-N5-O6-H24 -180°; C1-C2-C7-N8 67° | 1.83 |
| 4 | C1-C2-C4-N5 61°; C4-N5-O6-H24 180°; C1-C2-C7-N8 -58° | 1.83 |

## CC(C)(/C=N/O)n1ncnn1

| conformer | shape | energy above the lowest (kcal/mol) |
| --- | --- | --- |
| 1 | C1-C2-C4-N5 -12°; C4-N5-O6-H19 -178°; C1-C2-N7-N8 74° | 0.00 |
| 2 | C1-C2-C4-N5 -10°; C4-N5-O6-H19 -179°; C1-C2-N7-N8 179° | 0.09 |
| 3 | C1-C2-C4-N5 -4°; C4-N5-O6-H19 -179°; C1-C2-N7-N8 26° | 0.62 |

## CC(C)(/C=N\O)n1ncnn1

| conformer | shape | energy above the lowest (kcal/mol) |
| --- | --- | --- |
| 1 | C1-C2-C4-N5 -64°; C4-N5-O6-H19 -179°; C1-C2-N7-N8 -177° | 0.00 |
| 2 | C1-C2-C4-N5 69°; C4-N5-O6-H19 178°; C1-C2-N7-N8 -171° | 0.29 |
| 3 | C1-C2-C4-N5 -172°; C4-N5-O6-H19 -30°; C1-C2-N7-N8 -178°; hydrogen bond O6-H···N8 1.84 Å | 5.06 |

## CC(C)(C=O)c1ccc(C=O)c(C(F)(F)F)c1

| conformer | shape | energy above the lowest (kcal/mol) |
| --- | --- | --- |
| 1 | C1-C2-C4-O5 122°; C1-C2-C6-C7 171°; C8-C9-C10-O11 -1°; C9-C12-C13-F14 60° | 0.00 |
| 2 | C1-C2-C4-O5 118°; C1-C2-C6-C7 47°; C8-C9-C10-O11 -1°; C9-C12-C13-F14 -180° | 0.95 |
| 3 | C1-C2-C4-O5 3°; C1-C2-C6-C7 -66°; C8-C9-C10-O11 -176°; C9-C12-C13-F14 58° | 2.65 |
| 4 | C1-C2-C4-O5 -122°; C1-C2-C6-C7 65°; C8-C9-C10-O11 -176°; C9-C12-C13-F14 178° | 3.80 |